Enthalpies of isomers (calculated, isolated molecules, 298.15 K)

**C10H13ClO2 (±0.2 kcal/mol)**

| isomer | enthalpy above the lowest of these (kcal/mol) |
| --- | --- |
| C[C@H](O)[C@@H](O)Cc1ccc(Cl)cc1 | 0.0 |
| C[C@H](O)[C@H](O)Cc1ccc(Cl)cc1 | 0.2 |

**C11H11NO2 (±0.2 kcal/mol)**

| isomer | enthalpy above the lowest of these (kcal/mol) |
| --- | --- |
| C=C[C@H]1COC(=O)[C@@H]1c1ccncc1 | 0.0 |
| C=C[C@H]1COC(=O)[C@H]1c1ccncc1 | 1.3 |

**C12H14N2O2 (±0.3 kcal/mol)**

| isomer | enthalpy above the lowest of these (kcal/mol) |
| --- | --- |
| CN(C)[C@H]1C(=O)NC(=O)[C@@H]1c1ccccc1 | 0.0 |
| CN(C)[C@H]1C(=O)NC(=O)[C@H]1c1ccccc1 | 2.1 |

**C11H20O2Si (±0.6 kcal/mol)**

| isomer | enthalpy above the lowest of these (kcal/mol) |
| --- | --- |
| CC(=O)C[C@H]1CC[C@@H]([Si](C)(C)C)C1=O | 0.0 |
| CCCc1ccoc1[C@H](O)[Si](C)(C)C | 24.4 |
| CC#CC[C@H](C)OC(=O)C[Si](C)(C)C | 26.8 |
| C[Si](C)(C)/C(O)=C/C(=O)CC1CCC1 | 28.4 |
| C[Si](C)(C)C(=O)CCC(=O)C1CCC1 | 32.1 |